Conformers, calculated (isolated molecules, atoms numbered as in the SMILES, hydrogens last, ±0.1 kcal/mol)

CCCN[C@H]1[C@H]2CCC[C@@H]2S[C@@H]1Cl:

conformer: shape | relative energy (kcal/mol)
1: C1-C2-C3-N4 178°; C2-C3-N4-C5 179°; C3-N4-C5-C6 169° | 0.00
2: C1-C2-C3-N4 64°; C2-C3-N4-C5 179°; C3-N4-C5-C6 168° | 0.18
3: C1-C2-C3-N4 -60°; C2-C3-N4-C5 -78°; C3-N4-C5-C6 168° | 0.49
4: C1-C2-C3-N4 -179°; C2-C3-N4-C5 -81°; C3-N4-C5-C6 167° | 0.56

CCCN[C@H]1CCSC[C@H](CCO)O1:

1: C1-C2-C3-N4 64°; C2-C3-N4-C5 -178°; C3-N4-C5-C6 173°; C9-C10-C11-C12 177°; C10-C11-C12-O13 71°; hydrogen bond O13-H···O14 1.93 Å | 0.00
2: C1-C2-C3-N4 179°; C2-C3-N4-C5 110°; C3-N4-C5-C6 -53°; C9-C10-C11-C12 -176°; C10-C11-C12-O13 73°; hydrogen bond O13-H···O14 1.94 Å | 0.86
3: C1-C2-C3-N4 178°; C2-C3-N4-C5 -78°; C3-N4-C5-C6 154°; C9-C10-C11-C12 -172°; C10-C11-C12-O13 -55° | 1.47
4: C1-C2-C3-N4 -180°; C2-C3-N4-C5 -180°; C3-N4-C5-C6 162°; C9-C10-C11-C12 84°; C10-C11-C12-O13 -65° | 2.17
5: C1-C2-C3-N4 -56°; C2-C3-N4-C5 -67°; C3-N4-C5-C6 179°; C9-C10-C11-C12 174°; C10-C11-C12-O13 -64° | 2.70